Molecules in contact (computed, isolated molecules, best geometry found, against the relaxed molecules far apart, ±0.1 kcal/mol):

{"pair": "FF with S=C=S", "interaction_energy_kcal_per_mol": -0.9, "closest_contact": "F···S 3.17 Å"}
{"pair": "CCO with Clc1ccccc1", "interaction_energy_kcal_per_mol": -4.3, "closest_contact": "H···Cl 2.55 Å"}
{"pair": "Br[C@@H]1C=N1 with c1ccccc1", "interaction_energy_kcal_per_mol": -5.2, "closest_contact": "H···C 2.68 Å"}
{"pair": "NC[P@@H]O with CC(=O)O", "interaction_energy_kcal_per_mol": -5.4, "closest_contact": "H···O 1.83 Å"}
{"pair": "NC=O with CS(C)(=O)=O", "interaction_energy_kcal_per_mol": -12.2, "closest_contact": "H···O 1.92 Å"}
{"pair": "[C-]#N with ClC(Cl)Cl", "interaction_energy_kcal_per_mol": -17.2, "closest_contact": "N···H 1.84 Å"}